Conformers (computed, gas phase, atoms numbered as in the SMILES, hydrogens last, from a machine-learned potential, ±0.1 kcal/mol)

Oc1cccnc1[C@@H]1CO1

{"conformer": "1", "shape": "H11-O1-C2-C3 -171°; N6-C7-C8-C9 -124°; hydrogen bond O1-H···O10 1.80 Å", "relative_energy_kcal_per_mol": 0.00}
{"conformer": "2", "shape": "H11-O1-C2-C3 1°; N6-C7-C8-C9 17°", "relative_energy_kcal_per_mol": 5.88}
{"conformer": "3", "shape": "H11-O1-C2-C3 -174°; N6-C7-C8-C9 114°", "relative_energy_kcal_per_mol": 8.11}
{"conformer": "4", "shape": "H11-O1-C2-C3 1°; N6-C7-C8-C9 113°", "relative_energy_kcal_per_mol": 8.95}

CC(=O)CC(=N)Br

{"conformer": "1", "shape": "C1-C2-C4-C5 44°; C2-C4-C5-N6 -111°", "relative_energy_kcal_per_mol": 0.00}
{"conformer": "2", "shape": "C1-C2-C4-C5 -166°; C2-C4-C5-N6 -108°", "relative_energy_kcal_per_mol": 0.43}
{"conformer": "3", "shape": "C1-C2-C4-C5 -180°; C2-C4-C5-N6 0°; hydrogen bond N6-H···O3 2.01 Å", "relative_energy_kcal_per_mol": 2.45}
{"conformer": "4", "shape": "C1-C2-C4-C5 -45°; C2-C4-C5-N6 115°", "relative_energy_kcal_per_mol": 4.11}
{"conformer": "5", "shape": "C1-C2-C4-C5 155°; C2-C4-C5-N6 105°", "relative_energy_kcal_per_mol": 4.54}

C[C@@H](C[C@@H](CN)CO)[C@H]1CCC[C@@H]2NCCS[C@@H](NO)[C@H]2S1

{"conformer": "1", "shape": "C1-C2-C3-C4 -58°; C2-C3-C4-C5 -178°; C3-C4-C5-N6 -154°; C4-C5-N6-H32 -64°; C3-C4-C7-O8 -174°; hydrogen bond N6-H···O8 2.19 Å", "relative_energy_kcal_per_mol": 0.00}
{"conformer": "2", "shape": "C1-C2-C3-C4 -143°; C2-C3-C4-C5 80°; C3-C4-C5-N6 69°; C4-C5-N6-H32 -166°; C3-C4-C7-O8 -172°", "relative_energy_kcal_per_mol": 0.55}
{"conformer": "3", "shape": "C1-C2-C3-C4 -60°; C2-C3-C4-C5 -177°; C3-C4-C5-N6 -172°; C4-C5-N6-H32 -74°; C3-C4-C7-O8 -53°", "relative_energy_kcal_per_mol": 1.17}
{"conformer": "4", "shape": "C1-C2-C3-C4 -140°; C2-C3-C4-C5 174°; C3-C4-C5-N6 55°; C4-C5-N6-H32 -70°; C3-C4-C7-O8 -62°; hydrogen bond N6-H···O8 2.25 Å; hydrogen bond N19-H···N14 2.14 Å", "relative_energy_kcal_per_mol": 1.36}
{"conformer": "5", "shape": "C1-C2-C3-C4 -177°; C2-C3-C4-C5 58°; C3-C4-C5-N6 -86°; C4-C5-N6-H32 166°; C3-C4-C7-O8 -68°", "relative_energy_kcal_per_mol": 1.81}

C[C@@H](C[C@@H](CN)CO)[C@H]1CCC[C@@H]2NCCS[C@H](NO)[C@H]2S1

{"conformer": "1", "shape": "C1-C2-C3-C4 -178°; C2-C3-C4-C5 66°; C3-C4-C5-N6 79°; C4-C5-N6-H32 -178°; C3-C4-C7-O8 -168°; hydrogen bond O8-H···N6 2.26 Å", "relative_energy_kcal_per_mol": 0.00}
{"conformer": "2", "shape": "C1-C2-C3-C4 -167°; C2-C3-C4-C5 88°; C3-C4-C5-N6 -164°; C4-C5-N6-H32 51°; C3-C4-C7-O8 73°; hydrogen bond O20-H···O8 2.02 Å", "relative_energy_kcal_per_mol": 0.96}
{"conformer": "3", "shape": "C1-C2-C3-C4 -139°; C2-C3-C4-C5 174°; C3-C4-C5-N6 68°; C4-C5-N6-H32 169°; C3-C4-C7-O8 78°; hydrogen bond O8-H···O20 2.03 Å", "relative_energy_kcal_per_mol": 1.55}
{"conformer": "4", "shape": "C1-C2-C3-C4 -93°; C2-C3-C4-C5 63°; C3-C4-C5-N6 58°; C4-C5-N6-H32 62°; C3-C4-C7-O8 61°", "relative_energy_kcal_per_mol": 2.37}
{"conformer": "5", "shape": "C1-C2-C3-C4 -176°; C2-C3-C4-C5 56°; C3-C4-C5-N6 -87°; C4-C5-N6-H32 166°; C3-C4-C7-O8 -66°", "relative_energy_kcal_per_mol": 3.32}

C[C@@H](C[C@@H](CN)CO)[C@H]1CCC[C@H]2NCCS[C@H](NO)[C@@H]2S1

{"conformer": "1", "shape": "C1-C2-C3-C4 -78°; C2-C3-C4-C5 157°; C3-C4-C5-N6 56°; C4-C5-N6-H32 165°; C3-C4-C7-O8 170°", "relative_energy_kcal_per_mol": 0.00}
{"conformer": "2", "shape": "C1-C2-C3-C4 177°; C2-C3-C4-C5 60°; C3-C4-C5-N6 -162°; C4-C5-N6-H32 84°; C3-C4-C7-O8 -61°", "relative_energy_kcal_per_mol": 0.46}
{"conformer": "3", "shape": "C1-C2-C3-C4 -136°; C2-C3-C4-C5 93°; C3-C4-C5-N6 -55°; C4-C5-N6-H32 -69°; C3-C4-C7-O8 66°; hydrogen bond O20-H···O8 1.90 Å", "relative_energy_kcal_per_mol": 0.83}
{"conformer": "4", "shape": "C1-C2-C3-C4 -64°; C2-C3-C4-C5 -177°; C3-C4-C5-N6 -57°; C4-C5-N6-H32 74°; C3-C4-C7-O8 81°", "relative_energy_kcal_per_mol": 2.04}
{"conformer": "5", "shape": "C1-C2-C3-C4 -57°; C2-C3-C4-C5 174°; C3-C4-C5-N6 60°; C4-C5-N6-H32 -80°; C3-C4-C7-O8 174°; hydrogen bond N19-H···N14 2.21 Å", "relative_energy_kcal_per_mol": 3.73}

S=C(NBr)Nc1cccs1

{"conformer": "1", "shape": "S1-C2-N3-Br4 -152°; S1-C2-N5-C6 1°; C2-N5-C6-C7 175°", "relative_energy_kcal_per_mol": 0.00}
{"conformer": "2", "shape": "S1-C2-N3-Br4 -151°; S1-C2-N5-C6 3°; C2-N5-C6-C7 -39°", "relative_energy_kcal_per_mol": 1.26}
{"conformer": "3", "shape": "S1-C2-N3-Br4 134°; S1-C2-N5-C6 159°; C2-N5-C6-C7 139°", "relative_energy_kcal_per_mol": 2.69}
{"conformer": "4", "shape": "S1-C2-N3-Br4 16°; S1-C2-N5-C6 -173°; C2-N5-C6-C7 -73°", "relative_energy_kcal_per_mol": 3.63}
{"conformer": "5", "shape": "S1-C2-N3-Br4 1°; S1-C2-N5-C6 -179°; C2-N5-C6-C7 179°", "relative_energy_kcal_per_mol": 7.78}